**Geometry and vibrations of FC(F)[C@@H]1CNOC1, C4H7F2NO, calculated (gas phase, Å, at the energy minimum)**

Frequencies (harmonic, cm-1): 71, 90, 181, 314, 351, 390, 471, 571, 692, 756, 878, 899, 940, 979, 988, 1034, 1077, 1101, 1132, 1143, 1198, 1251, 1270, 1294, 1311, 1352, 1381, 1395, 1453, 1471, 1509, 1518, 3023, 3078, 3086, 3103, 3127, 3137, 3404
Zero-point energy: 3.250 eV
Entropy at 298.15 K (vibrations below 60 cm^-1 counted as 60): 356.6 J/(mol K)
Rotational constants (GHz): 4.018, 1.445, 1.164

15
C4H7F2NO
F -0.685 2.539 -0.130
C -0.123 1.540 0.603
F -0.596 1.668 1.872
C -0.511 0.202 0.038
C 0.086 -0.954 0.867
N 0.851 -1.777 -0.074
O 1.274 -0.840 -1.065
C 0.130 -0.034 -1.331
H 0.955 1.703 0.625
H -1.598 0.168 -0.009
H 0.768 -0.571 1.624
H -0.668 -1.563 1.359
H 0.199 -2.389 -0.563
H -0.557 -0.567 -1.996
H 0.473 0.874 -1.820